**Conformers, computed (gas phase, atoms numbered as in the SMILES, hydrogens last, machine-learned potential, ±0.4 kJ/mol)**

**O=C(O)[C@H](CS)CCO**

{"conformer": "1", "shape": "O1-C2-O3-H10 -1°; O1-C2-C4-C5 40°; C2-C4-C5-S6 64°; C4-C5-S6-H14 69°; C2-C4-C7-C8 -54°", "energy_above_the_lowest_kj_per_mol": 0.0}
{"conformer": "2", "shape": "O1-C2-O3-H10 0°; O1-C2-C4-C5 21°; C2-C4-C5-S6 67°; C4-C5-S6-H14 -73°; C2-C4-C7-C8 -152°", "energy_above_the_lowest_kj_per_mol": 4.3}
{"conformer": "3", "shape": "O1-C2-O3-H10 175°; O1-C2-C4-C5 8°; C2-C4-C5-S6 68°; C4-C5-S6-H14 -69°; C2-C4-C7-C8 -105°; hydrogen bond O3-H···O9 1.79 Å", "energy_above_the_lowest_kj_per_mol": 4.7}
{"conformer": "4", "shape": "O1-C2-O3-H10 -2°; O1-C2-C4-C5 -139°; C2-C4-C5-S6 167°; C4-C5-S6-H14 79°; C2-C4-C7-C8 -64°; hydrogen bond O9-H···O1 2.14 Å", "energy_above_the_lowest_kj_per_mol": 5.8}
{"conformer": "5", "shape": "O1-C2-O3-H10 1°; O1-C2-C4-C5 22°; C2-C4-C5-S6 66°; C4-C5-S6-H14 -72°; C2-C4-C7-C8 -166°", "energy_above_the_lowest_kj_per_mol": 6.7}

**CC[C@H]1N[C@H](N)[C@H]([C@@H](C)c2nncnc2/C=C(/Cl)C(=O)[N+](=O)[O-])S1**

{"conformer": "1", "shape": "C1-C2-C3-N4 176°; N4-C5-N6-H33 -64°; C5-C7-C8-C9 60°; C7-C8-C10-N11 -73°; N14-C15-C16-C17 0°", "energy_above_the_lowest_kj_per_mol": 0.0}
{"conformer": "2", "shape": "C1-C2-C3-N4 176°; N4-C5-N6-H33 -64°; C5-C7-C8-C9 60°; C7-C8-C10-N11 -74°; N14-C15-C16-C17 -3°", "energy_above_the_lowest_kj_per_mol": 0.1}
{"conformer": "3", "shape": "C1-C2-C3-N4 176°; N4-C5-N6-H33 54°; C5-C7-C8-C9 59°; C7-C8-C10-N11 -74°; N14-C15-C16-C17 -5°", "energy_above_the_lowest_kj_per_mol": 0.1}
{"conformer": "4", "shape": "C1-C2-C3-N4 177°; N4-C5-N6-H33 54°; C5-C7-C8-C9 61°; C7-C8-C10-N11 -78°; N14-C15-C16-C17 6°", "energy_above_the_lowest_kj_per_mol": 0.3}
{"conformer": "5", "shape": "C1-C2-C3-N4 -58°; N4-C5-N6-H33 -61°; C5-C7-C8-C9 158°; C7-C8-C10-N11 -81°; N14-C15-C16-C17 8°", "energy_above_the_lowest_kj_per_mol": 15.6}

**CC[C@H]1N[C@H](N)[C@@H]([C@H](C)c2nncnc2/C=C(\Cl)C(=O)[N+](=O)[O-])S1**

{"conformer": "1", "shape": "C1-C2-C3-N4 65°; N4-C5-N6-H33 48°; C5-C7-C8-C9 -83°; C7-C8-C10-N11 -132°; N14-C15-C16-C17 42°", "energy_above_the_lowest_kj_per_mol": 0.0}
{"conformer": "2", "shape": "C1-C2-C3-N4 67°; N4-C5-N6-H33 175°; C5-C7-C8-C9 48°; C7-C8-C10-N11 25°; N14-C15-C16-C17 -113°", "energy_above_the_lowest_kj_per_mol": 1.1}
{"conformer": "3", "shape": "C1-C2-C3-N4 67°; N4-C5-N6-H33 -63°; C5-C7-C8-C9 -173°; C7-C8-C10-N11 88°; N14-C15-C16-C17 33°", "energy_above_the_lowest_kj_per_mol": 1.6}
{"conformer": "4", "shape": "C1-C2-C3-N4 66°; N4-C5-N6-H33 75°; C5-C7-C8-C9 -77°; C7-C8-C10-N11 74°; N14-C15-C16-C17 38°", "energy_above_the_lowest_kj_per_mol": 2.2}
{"conformer": "5", "shape": "C1-C2-C3-N4 178°; N4-C5-N6-H33 57°; C5-C7-C8-C9 41°; C7-C8-C10-N11 94°; N14-C15-C16-C17 36°; hydrogen bond N6-H···N11 2.28 Å", "energy_above_the_lowest_kj_per_mol": 4.7}

**CC[C@H]1N[C@H](N)[C@@H]([C@@H](C)c2nncnc2/C=C(\Cl)C(=O)[N+](=O)[O-])S1**

{"conformer": "1", "shape": "C1-C2-C3-N4 65°; N4-C5-N6-H33 -68°; C5-C7-C8-C9 -62°; C7-C8-C10-N11 -75°; N14-C15-C16-C17 -48°; hydrogen bond N4-H···N11 2.24 Å", "energy_above_the_lowest_kj_per_mol": 0.0}
{"conformer": "2", "shape": "C1-C2-C3-N4 67°; N4-C5-N6-H33 -69°; C5-C7-C8-C9 172°; C7-C8-C10-N11 -77°; N14-C15-C16-C17 -114°", "energy_above_the_lowest_kj_per_mol": 0.2}
{"conformer": "3", "shape": "C1-C2-C3-N4 -56°; N4-C5-N6-H33 -62°; C5-C7-C8-C9 179°; C7-C8-C10-N11 -77°; N14-C15-C16-C17 53°", "energy_above_the_lowest_kj_per_mol": 0.8}
{"conformer": "4", "shape": "C1-C2-C3-N4 65°; N4-C5-N6-H33 162°; C5-C7-C8-C9 -76°; C7-C8-C10-N11 -88°; N14-C15-C16-C17 -122°", "energy_above_the_lowest_kj_per_mol": 3.4}
{"conformer": "5", "shape": "C1-C2-C3-N4 178°; N4-C5-N6-H33 -72°; C5-C7-C8-C9 176°; C7-C8-C10-N11 -39°; N14-C15-C16-C17 103°", "energy_above_the_lowest_kj_per_mol": 5.3}

**CS[C@]1(F)CCC[C@H](C(C)(C)C)CS1**

{"conformer": "1", "shape": "C1-S2-C3-F4 -54°; C7-C8-C9-C10 164°", "energy_above_the_lowest_kj_per_mol": 0.0}
{"conformer": "2", "shape": "C1-S2-C3-F4 72°; C7-C8-C9-C10 163°", "energy_above_the_lowest_kj_per_mol": 9.2}
{"conformer": "3", "shape": "C1-S2-C3-F4 54°; C7-C8-C9-C10 -69°", "energy_above_the_lowest_kj_per_mol": 12.4}
{"conformer": "4", "shape": "C1-S2-C3-F4 -66°; C7-C8-C9-C10 -65°", "energy_above_the_lowest_kj_per_mol": 14.9}
{"conformer": "5", "shape": "C1-S2-C3-F4 178°; C7-C8-C9-C10 -74°", "energy_above_the_lowest_kj_per_mol": 15.0}

**CS[C@]1(F)CCC[C@@H](C(C)(C)C)CS1**

{"conformer": "1", "shape": "C1-S2-C3-F4 -53°; C7-C8-C9-C10 -67°", "energy_above_the_lowest_kj_per_mol": 0.0}
{"conformer": "2", "shape": "C1-S2-C3-F4 -63°; C7-C8-C9-C10 -46°", "energy_above_the_lowest_kj_per_mol": 2.0}
{"conformer": "3", "shape": "C1-S2-C3-F4 -61°; C7-C8-C9-C10 73°", "energy_above_the_lowest_kj_per_mol": 6.3}
{"conformer": "4", "shape": "C1-S2-C3-F4 76°; C7-C8-C9-C10 -47°", "energy_above_the_lowest_kj_per_mol": 11.3}
{"conformer": "5", "shape": "C1-S2-C3-F4 168°; C7-C8-C9-C10 73°", "energy_above_the_lowest_kj_per_mol": 14.5}